Computed forces (±0.009 eV/Å), one bond to hydrogen stretched or pressed. Atoms in the order of the SMILES, hydrogens last

molecule                bond    relaxed length (Å)  length (Å)  force on H, away from its neighbour (eV/Å)  energy above the relaxed shape (eV)
C=CC[C@@H](N=O)c1cccs1  C1–H12  1.080               0.994       3.902                                       0.154